Isomers, calculated (isolated molecules, 298.15 K, ±0.01 eV):

C11H10ClN:

isomer: ΔH relative to the lowest isomer listed (eV)
- C/C(=C\CCl)c1ccc(C#N)cc1: 0.035
- C/C(=C/CCl)c1ccc(C#N)cc1: 0.000

C12H24N4O3S2:

- NC(=O)C(N)(N)NS(=O)(=O)[C@H]1CSC[C@@H]2CCCC[C@@H]2C1: 0.159
- NC(=O)C(N)(N)NS(=O)(=O)[C@H]1CSC[C@H]2CCCC[C@@H]2C1: 0.141
- NC(=O)C(N)(N)NS(=O)(=O)[C@H]1CSC[C@@H]2CCCC[C@H]2C1: 0.022
- NC(=O)C(N)(N)NS(=O)(=O)[C@H]1CSC[C@H]2CCCC[C@H]2C1: 0.000

C5H5F:

- CC#C/C=C\F: 0.000
- CC#C/C=C/F: 0.000